Conformers (calculated, gas phase, atoms numbered as in the SMILES, hydrogens last, from a machine-learned potential, ±0.1 kcal/mol):

**COC1=CCC[C@H]1O**

conformer,shape,relative energy (kcal/mol)
1,C1-O2-C3-C4 -2°; C6-C7-O8-H18 167°,0.00
2,C1-O2-C3-C4 -1°; C6-C7-O8-H18 -76°,2.10
3,C1-O2-C3-C4 143°; C6-C7-O8-H18 65°,3.99
4,C1-O2-C3-C4 -148°; C6-C7-O8-H18 -68°,5.39

**FCc1ccc(Cc2ccccc2)cc1**

conformer,shape,relative energy (kcal/mol)
1,F1-C2-C3-C4 -178°; C5-C6-C7-C8 -63°; C6-C7-C8-C9 115°,0.00
2,F1-C2-C3-C4 165°; C5-C6-C7-C8 106°; C6-C7-C8-C9 -22°,0.28

**C=Cc1ccc(S)c(C#N)c1**

conformer,shape,relative energy (kcal/mol)
1,C1-C2-C3-C4 0°; C5-C6-S7-H17 179°,0.00
2,C1-C2-C3-C4 165°; C5-C6-S7-H17 178°,0.16
3,C1-C2-C3-C4 8°; C5-C6-S7-H17 0°,1.38
4,C1-C2-C3-C4 177°; C5-C6-S7-H17 0°,1.45

**O=C1OCC[C@H]1C(F)(F)F**

conformer,shape,relative energy (kcal/mol)
1,C5-C6-C7-F8 178°,0.00
2,C5-C6-C7-F8 62°,0.00

**CC(C)[C@H](CC#N)CCF**

conformer,shape,relative energy (kcal/mol)
1,C1-C2-C4-C5 -55°; C2-C4-C5-C6 -65°; C2-C4-C8-C9 173°; C4-C8-C9-F10 53°,0.00
2,C1-C2-C4-C5 -43°; C2-C4-C5-C6 -57°; C2-C4-C8-C9 -152°; C4-C8-C9-F10 -62°,0.66
3,C1-C2-C4-C5 -165°; C2-C4-C5-C6 58°; C2-C4-C8-C9 -155°; C4-C8-C9-F10 -65°,0.74
4,C1-C2-C4-C5 -168°; C2-C4-C5-C6 -83°; C2-C4-C8-C9 -177°; C4-C8-C9-F10 55°,0.76
5,C1-C2-C4-C5 -56°; C2-C4-C5-C6 -50°; C2-C4-C8-C9 56°; C4-C8-C9-F10 -177°,1.85

**C=CC/C=C\C=N**

conformer,shape,relative energy (kcal/mol)
1,C1-C2-C3-C4 -12°; C2-C3-C4-C5 104°; C4-C5-C6-N7 180°,0.00
2,C1-C2-C3-C4 -116°; C2-C3-C4-C5 -111°; C4-C5-C6-N7 -180°,0.06
3,C1-C2-C3-C4 122°; C2-C3-C4-C5 -120°; C4-C5-C6-N7 -179°,0.43
4,C1-C2-C3-C4 -121°; C2-C3-C4-C5 119°; C4-C5-C6-N7 178°,0.97
5,C1-C2-C3-C4 114°; C2-C3-C4-C5 93°; C4-C5-C6-N7 -23°,1.48